# Computed conformers (isolated molecules, atoms numbered as in the SMILES, hydrogens last, machine-learned potential, ±0.4 kJ/mol)

## CC(=O)O/C=C/[C@@H]1C[C@@H]1[N+](=O)[O-]

conformer: shape | energy above the lowest (kJ/mol)
1: C1-C2-O4-C5 177°; C2-O4-C5-C6 177°; C5-C6-C7-C8 -22°; C8-C9-N10-O11 172° | 0.00
2: C1-C2-O4-C5 -178°; C2-O4-C5-C6 10°; C5-C6-C7-C8 -20°; C8-C9-N10-O11 172° | 13.39
3: C1-C2-O4-C5 5°; C2-O4-C5-C6 -143°; C5-C6-C7-C8 -10°; C8-C9-N10-O11 174° | 23.29
4: C1-C2-O4-C5 -7°; C2-O4-C5-C6 141°; C5-C6-C7-C8 122°; C8-C9-N10-O11 177° | 24.42

## CC(=O)O/C=C/[C@@H]1C[C@H]1[N+](=O)[O-]

1: C1-C2-O4-C5 -180°; C2-O4-C5-C6 -180°; C5-C6-C7-C8 -27°; C8-C9-N10-O11 -148° | 0.00
2: C1-C2-O4-C5 178°; C2-O4-C5-C6 172°; C5-C6-C7-C8 98°; C8-C9-N10-O11 33° | 3.07
3: C1-C2-O4-C5 -179°; C2-O4-C5-C6 3°; C5-C6-C7-C8 -29°; C8-C9-N10-O11 -148° | 13.90
4: C1-C2-O4-C5 179°; C2-O4-C5-C6 -2°; C5-C6-C7-C8 105°; C8-C9-N10-O11 -148° | 15.73

## CC(=O)O/C=C\[C@@H]1C[C@H]1[N+](=O)[O-]

1: C1-C2-O4-C5 -178°; C2-O4-C5-C6 -173°; C5-C6-C7-C8 125°; C8-C9-N10-O11 -152° | 0.00
2: C1-C2-O4-C5 -180°; C2-O4-C5-C6 -179°; C5-C6-C7-C8 36°; C8-C9-N10-O11 -147° | 2.15
3: C1-C2-O4-C5 178°; C2-O4-C5-C6 180°; C5-C6-C7-C8 -41°; C8-C9-N10-O11 -148° | 3.55
4: C1-C2-O4-C5 -179°; C2-O4-C5-C6 59°; C5-C6-C7-C8 119°; C8-C9-N10-O11 26° | 7.56

## CC(=O)O/C=C/[C@@H]1C[C@@H]1c1ccc(Cl)cc1

1: C1-C2-O4-C5 180°; C2-O4-C5-C6 180°; C5-C6-C7-C8 -146°; C8-C9-C10-C11 35° | 0.00
2: C1-C2-O4-C5 -179°; C2-O4-C5-C6 -179°; C5-C6-C7-C8 -146°; C8-C9-C10-C11 -142° | 0.03
3: C1-C2-O4-C5 -180°; C2-O4-C5-C6 -170°; C5-C6-C7-C8 -23°; C8-C9-C10-C11 176° | 2.06
4: C1-C2-O4-C5 -179°; C2-O4-C5-C6 -165°; C5-C6-C7-C8 -20°; C8-C9-C10-C11 2° | 2.10
5: C1-C2-O4-C5 178°; C2-O4-C5-C6 -178°; C5-C6-C7-C8 -23°; C8-C9-C10-C11 30° | 3.33